## Geometry, computed (gas phase, Å, at the energy minimum)

### CS\C=C/C=C/C=C/SC, C8H12S2

Rotational constants (GHz): 4.464, 0.218, 0.210

22
C8H12S2
H -1.9436 -4.1599 -4.0752
C -1.5765 -4.2192 -3.0540
H 1.3011 2.2354 2.1833
C 0.1869 -2.0604 -0.1936
H 0.6190 -2.4054 0.7384
C 0.7020 4.8572 2.7378
H 1.5450 4.4679 3.3042
H 0.9790 -0.0864 1.4351
S -0.7954 -2.6379 -2.6886
H -0.0374 -4.0446 -0.8762
C 0.3528 1.6938 0.3731
S 0.7831 4.3023 1.0255
H -0.4279 -0.2819 -1.2781
H -0.8505 -5.0259 -2.9855
C 0.0524 -0.6354 -0.3715
H 0.7609 5.9424 2.7191
C 0.8156 2.5781 1.2753
H -0.2336 4.5553 3.2008
H -0.1396 2.0554 -0.5231
C -0.1730 -2.9931 -1.0962
H -2.4104 -4.4048 -2.3827
C 0.4902 0.2672 0.5322

### C#CCOC(=O)c1cccc(-c2ccccc2)c1, C16H12O2

Rotational constants (GHz): 0.610, 0.237, 0.175

30
C16H12O2
H 2.7435 -2.5529 1.4235
H 1.1326 3.9108 -3.5056
C -1.5799 -1.9121 3.5971
H -2.6128 1.8815 -3.0774
O -0.9028 -1.4021 2.4394
H -0.5998 -0.0663 0.4901
C 0.3901 -0.4200 0.2420
C 1.0031 -1.3676 1.0582
H -0.9725 -1.7289 4.4818
C 2.9604 -1.3131 -0.3311
C 0.3257 -1.9230 2.2574
C -1.5587 1.9637 -2.8531
H 2.8689 0.0039 -2.0191
H -1.2830 3.7433 -4.0239
C 2.2910 -1.8177 0.7745
H 3.9566 -1.6605 -0.5644
H -1.5365 0.1997 -1.6356
C -3.9353 -0.6931 3.7958
C -2.8668 -1.2379 3.6958
C -0.9528 1.0183 -2.0348
H 2.2036 2.2405 -2.0488
C -0.8114 3.0069 -3.3892
C 0.5461 3.0976 -3.1019
C 1.0573 0.0913 -0.8722
C 0.4109 1.0984 -1.7414
C 2.3486 -0.3680 -1.1469
O 0.8054 -2.7465 2.9968
H -1.7084 -2.9886 3.4969
C 1.1522 2.1502 -2.2860
H -4.8755 -0.2078 3.8821

### O=C(O)c1cccc(O)c1, C7H6O3

Rotational constants (GHz): 2.718, 0.950, 0.704

16
C7H6O3
C 1.8763 0.8691 0.7394
H -2.5650 2.0043 -0.6537
C -1.6652 -1.0192 -0.6810
O 2.9033 0.0306 0.9828
C -0.5509 -1.7932 -0.3929
C -1.6118 0.3618 -0.5036
H -0.3874 2.0322 0.1065
C 0.6628 0.1734 0.2460
C -0.4512 0.9617 -0.0400
O 1.9614 2.0591 0.9136
H 3.6274 0.5870 1.2943
C 0.6222 -1.2064 0.0716
O -2.7347 1.0717 -0.8028
H -2.5808 -1.4639 -1.0428
H 1.4909 -1.8048 0.2955
H -0.5973 -2.8634 -0.5329

### N[C@@](O)(CC(F)F)c1ccco1, C7H9F2NO2

Rotational constants (GHz): 1.993, 0.503, 0.490

21
C7H9F2NO2
H -0.4804 1.2210 -1.3913
C 3.1495 0.1726 0.6043
C -1.1203 0.7791 -0.6281
F -2.9473 1.7062 -1.7515
H -2.1039 -1.0332 0.9611
H 2.7496 1.3544 2.4574
O 1.1199 0.5837 1.4382
F -3.3681 0.0868 -0.3476
H -0.2898 -2.2590 -0.8051
H -2.4316 -0.1893 -2.0790
H 4.2181 0.1639 0.4865
C 2.1710 -0.4444 -0.2436
C 2.4605 0.7768 1.5995
O -0.4054 -1.3866 -1.1943
C 0.9672 -0.1659 0.3097
C -0.4406 -0.4920 -0.0979
H -1.2397 1.4989 0.1808
N -1.1005 -1.1389 1.0163
H -0.7827 -0.7549 1.8948
C -2.4589 0.5332 -1.2690
H 2.3334 -1.0123 -1.1412

### CC[C@@H]1COC(=O)[C@H]1[Si](C)(C)C, C9H18O2Si

Rotational constants (GHz): 0.940, 0.700, 0.547

30
C9H18O2Si
O 2.8973 -0.0363 0.9527
H -0.8220 -0.0813 -1.4744
H 0.9146 2.8887 0.1643
H 1.4623 1.2711 2.8413
C 0.6108 -0.3477 0.1702
C -0.9175 -2.7884 -1.1154
H 1.5067 -0.0719 -2.9819
H -2.5561 0.4265 0.2178
Si -0.3176 0.9795 1.1615
H -2.2309 -0.5084 1.6779
H -0.0982 1.8306 3.4673
H -2.6943 1.1869 1.8001
H 0.2667 0.1058 3.3958
H -1.9005 -2.3670 -1.3297
H -0.9023 -3.8114 -1.4869
H -0.6102 2.6195 -0.6892
C -2.1143 0.4722 1.2140
C -0.1361 2.6232 0.2935
C 0.1709 -0.5005 -1.2922
C 2.0764 -0.0191 0.0788
H -0.8045 -2.8305 -0.0324
C 1.2235 0.3446 -2.0177
C 0.3946 1.0566 2.8769
O 2.3930 0.3480 -1.1892
H 0.9006 1.3766 -2.1533
H 1.1586 -2.3885 -1.5601
H -0.6063 3.4135 0.8809
C 0.1764 -1.9524 -1.7637
H 0.0451 -1.9671 -2.8484
H 0.5134 -1.2726 0.7417

### NS(=O)(=O)[C@@H](C(=O)C1CCCC1)C1CCCCC1, C13H23NO3S

Rotational constants (GHz): 0.464, 0.315, 0.227

41
C13H23NO3S
H 0.0096 1.6306 3.0603
O -1.3429 -0.6641 3.2290
C 1.4765 -0.4869 0.4687
H 1.6344 1.6564 0.6867
H -5.0436 -0.1964 -0.0071
H -1.0925 -0.6478 -1.3103
O 0.9681 -1.5409 3.3270
C 0.0493 -0.6040 1.0579
C 3.2423 0.9529 -0.5833
C -0.9269 0.4312 0.5059
C 1.8035 0.9015 -0.0804
H -0.3441 -1.6036 0.8536
H -4.2248 0.4415 -2.2315
H -1.9721 1.1794 -2.5219
O -1.0656 1.5128 1.0362
H 1.4992 -2.5408 -0.1870
C 3.1492 -1.4991 -1.1169
C 3.4936 -0.1112 -1.6457
H 3.4611 1.9454 -0.9790
H 3.8290 -1.7514 -0.2978
H 1.1271 0.8668 4.0876
H 1.0255 -1.3948 -1.4368
C -4.0523 0.2443 -0.0972
H 3.2948 -2.2514 -1.8931
C -2.3210 1.1767 -1.4910
H 3.9206 0.7898 0.2595
N 0.6864 0.8871 3.1780
S 0.0309 -0.5763 2.8412
C 1.7152 -1.5537 -0.6009
C -2.9466 -0.8045 -0.1600
C -1.7252 -0.0042 -0.6988
H -2.0040 2.1085 -1.0257
C -3.8475 1.0269 -1.3907
H -4.3600 1.9869 -1.3998
H -3.8896 0.8953 0.7638
H 1.1289 1.1331 -0.9132
H -2.7530 -1.2841 0.8001
H 2.1670 -0.6941 1.2917
H 2.8738 0.1039 -2.5217
H -3.2066 -1.5814 -0.8801
H 4.5322 -0.0804 -1.9772